## Computed bonds broken and formed (gas phase, 298.15 K, bond dissociation enthalpies in kcal/mol, ±0.7 kcal/mol)

CC(C)CC(=O)Nc1cccc(S(C)(=O)=O)c1 + BrBr -> CBr + CC(Br)CC(=O)Nc1cccc(S(C)(=O)=O)c1: ΔH -6.0 kcal/mol
  broken: C-C in CC(C)CC(=O)Nc1cccc(S(C)(=O)=O)c1 89.3, Br-Br in BrBr 46.0
  formed: C-Br in CBr 70.2, C-Br in CC(Br)CC(=O)Nc1cccc(S(C)(=O)=O)c1 71.1